## Computed conformers (gas phase, atoms numbered as in the SMILES, hydrogens last, from a machine-learned potential, ±0.1 kcal/mol)

### N[C@H](C(=O)O)N1CC[C@@H](Cc2nnon2)[C@H](/C=N/O)C1

conformer: shape | ΔE (kcal/mol)
1: H21-N1-C2-C3 41°; N1-C2-C3-O4 -34°; C2-C3-O5-H24 176°; N1-C2-N6-C7 -161°; C8-C9-C10-C11 -61°; C2 on N6 equatorial; C10 on C9 equatorial; C17 on C16 equatorial | 0.00
2: H21-N1-C2-C3 82°; N1-C2-C3-O4 -159°; C2-C3-O5-H24 -6°; N1-C2-N6-C7 62°; C8-C9-C10-C11 -62°; C2 on N6 equatorial; C10 on C9 equatorial; C17 on C16 equatorial; hydrogen bond O5-H···N1 1.92 Å | 1.88
3: H21-N1-C2-C3 -172°; N1-C2-C3-O4 -135°; C2-C3-O5-H24 178°; N1-C2-N6-C7 -165°; C8-C9-C10-C11 -65°; C2 on N6 equatorial; C10 on C9 equatorial; C17 on C16 equatorial | 2.04
4: H21-N1-C2-C3 -68°; N1-C2-C3-O4 88°; C2-C3-O5-H24 -10°; N1-C2-N6-C7 -48°; C8-C9-C10-C11 66°; C2 on N6 equatorial; C10 on C9 equatorial; C17 on C16 equatorial; hydrogen bond O5-H···N6 2.01 Å | 2.30
5: H21-N1-C2-C3 159°; N1-C2-C3-O4 164°; C2-C3-O5-H24 4°; N1-C2-N6-C7 -165°; C8-C9-C10-C11 -173°; C2 on N6 equatorial; C10 on C9 equatorial; C17 on C16 equatorial; hydrogen bond O5-H···N1 1.95 Å | 2.56

### N[C@H]1CCC[C@@H](C(=O)O)N1

1: H11-N1-C2-C3 -51°; C5-C6-C7-O8 -83°; C6-C7-O9-H21 4°; N1 on C2 equatorial; C7 on C6 equatorial; hydrogen bond O9-H···N10 1.99 Å | 0.00
2: H11-N1-C2-C3 -68°; C5-C6-C7-O8 -83°; C6-C7-O9-H21 4°; N1 on C2 equatorial; C7 on C6 equatorial; hydrogen bond O9-H···N10 1.99 Å | 0.15
3: H11-N1-C2-C3 174°; C5-C6-C7-O8 -14°; C6-C7-O9-H21 179°; N1 on C2 equatorial; C7 on C6 equatorial | 0.28
4: H11-N1-C2-C3 -57°; C5-C6-C7-O8 91°; C6-C7-O9-H21 176°; N1 on C2 equatorial; C7 on C6 equatorial | 0.34
5: H11-N1-C2-C3 176°; C5-C6-C7-O8 94°; C6-C7-O9-H21 176°; N1 on C2 equatorial; C7 on C6 equatorial | 0.48

### O=C(Nc1nc[nH]n1)NC1CCCC1

1: O1-C2-N3-C4 176°; C2-N3-C4-N5 3°; O1-C2-N9-C10 -4°; C2-N9-C10-C11 173°; hydrogen bond N9-H···N5 1.97 Å | 0.00
2: O1-C2-N3-C4 -180°; C2-N3-C4-N5 -2°; O1-C2-N9-C10 -1°; C2-N9-C10-C11 -81°; hydrogen bond N9-H···N5 1.98 Å | 0.24
3: O1-C2-N3-C4 -179°; C2-N3-C4-N5 180°; O1-C2-N9-C10 2°; C2-N9-C10-C11 -57°; hydrogen bond N9-H···N8 1.98 Å | 0.65
4: O1-C2-N3-C4 -2°; C2-N3-C4-N5 -147°; O1-C2-N9-C10 -9°; C2-N9-C10-C11 -75° | 7.64

### Oc1coc(F)n1

1: H8-O1-C2-C3 180° | 0.00
2: H8-O1-C2-C3 1° | 2.77

### C[C@H]1CCN[C@H](C(=O)Oc2cccnc2)[C@H]1CO

1: N5-C6-C7-O8 -142°; C6-C7-O9-C10 -179°; C7-O9-C10-C11 -56°; C6-C16-C17-O18 64°; C16-C17-O18-H36 -39°; C1 on C2 equatorial; C7 on C6 axial; C17 on C16 axial; hydrogen bond O18-H···N5 2.02 Å | 0.00
2: N5-C6-C7-O8 18°; C6-C7-O9-C10 -178°; C7-O9-C10-C11 121°; C6-C16-C17-O18 -63°; C16-C17-O18-H36 171°; C1 on C2 equatorial; C7 on C6 axial; C17 on C16 axial | 1.93
3: N5-C6-C7-O8 -71°; C6-C7-O9-C10 175°; C7-O9-C10-C11 -70°; C6-C16-C17-O18 -59°; C16-C17-O18-H36 -47°; C1 on C2 axial; C7 on C6 equatorial; C17 on C16 equatorial | 3.59
4: N5-C6-C7-O8 15°; C6-C7-O9-C10 -177°; C7-O9-C10-C11 -117°; C6-C16-C17-O18 -157°; C16-C17-O18-H36 65°; C1 on C2 equatorial; C7 on C6 axial; C17 on C16 axial | 3.88
5: N5-C6-C7-O8 -145°; C6-C7-O9-C10 177°; C7-O9-C10-C11 56°; C6-C16-C17-O18 -151°; C16-C17-O18-H36 -177°; C1 on C2 equatorial; C7 on C6 axial; C17 on C16 axial | 3.89

### C[C@H]1CCN[C@H](C(=O)Oc2cccnc2)[C@@H]1CO

1: N5-C6-C7-O8 -140°; C6-C7-O9-C10 179°; C7-O9-C10-C11 65°; C6-C16-C17-O18 -92°; C16-C17-O18-H36 57°; C1 on C2 equatorial; C7 on C6 axial; C17 on C16 equatorial; hydrogen bond O18-H···O8 1.88 Å | 0.00
2: N5-C6-C7-O8 -37°; C6-C7-O9-C10 173°; C7-O9-C10-C11 -47°; C6-C16-C17-O18 -78°; C16-C17-O18-H36 168°; C1 on C2 equatorial; C7 on C6 axial; C17 on C16 equatorial | 0.82
3: N5-C6-C7-O8 -30°; C6-C7-O9-C10 172°; C7-O9-C10-C11 83°; C6-C16-C17-O18 77°; C16-C17-O18-H36 -98°; C1 on C2 axial; C7 on C6 equatorial; C17 on C16 axial; hydrogen bond O18-H···O8 2.24 Å | 1.26
4: N5-C6-C7-O8 -108°; C6-C7-O9-C10 -179°; C7-O9-C10-C11 105°; C6-C16-C17-O18 46°; C16-C17-O18-H36 70°; C1 on C2 equatorial; C7 on C6 axial; C17 on C16 equatorial | 1.82
5: N5-C6-C7-O8 -92°; C6-C7-O9-C10 -176°; C7-O9-C10-C11 -119°; C6-C16-C17-O18 44°; C16-C17-O18-H36 180°; C1 on C2 equatorial; C7 on C6 axial; C17 on C16 equatorial | 2.81